# Isomers (calculated, gas phase, 298.15 K)

## C4H6F3NO (±0.008 eV)

isomer,ΔH relative to the lowest isomer listed (eV)
OC[C@H]1N[C@@H]1C(F)(F)F,0.000
OC[C@H]1N[C@H]1C(F)(F)F,0.155

## C5H8O4 (±0.018 eV)

isomer,ΔH relative to the lowest isomer listed (eV)
O=C(C=C(O)O)CCO,0.000
O=C(O)C[C@H](O)/C=C\O,0.092
O=C(O)C/C=C\C(O)O,0.134
CC(=O)O[C@H](O)/C=C\O,0.222
COCCC(=O)C(=O)O,0.487
CC(=O)O/C=C/C(O)O,0.491
O=C(O)C/C=C\OCO,0.518
COC(=O)/C=C/C(O)O,0.571
O=C(O)/C=C/OCCO,0.601
O=C(/C=C(\O)CO)CO,0.624
COCO/C=C/C(=O)O,0.872
O=C(O)CO/C=C\CO,0.943

## C11H18N6O2 (±0.04 eV)

isomer,ΔH relative to the lowest isomer listed (eV)
Nc1nccnc1[C@H](CO)NC(=O)N[C@H]1CCCN1,0.000
CN(C)[C@H]1CCCCN1/C=N/c1ncnn1C(=O)O,0.888
C=CCN(C/C=N/O)Cc1nnc(N(C)[C@H]2CN2)o1,5.782
CC[C@]1(CO/C=N/O)c2nnnc(C)c2N1CNC,6.158

## C13H12F3NO (±0.012 eV)

isomer,ΔH relative to the lowest isomer listed (eV)
C=C(/C=C/c1ccc(C(F)(F)F)cc1)NC(C)=O,0.000
C=C(/C=C\c1ccc(C(F)(F)F)cc1)NC(C)=O,0.089

## C13H15N (±0.03 eV)

isomer,ΔH relative to the lowest isomer listed (eV)
CC(C)c1cccc2ccc(N)cc12,0.000
CCc1ccc2cccc(CN)c2c1,0.232
CCc1cccc2ccc(CN)cc12,0.236
Cc1cccc2ccc(N(C)C)cc12,0.557
Cc1ccc2cccc(N(C)C)c2c1,0.617

## C14H13NO3 (±0.012 eV)

isomer,ΔH relative to the lowest isomer listed (eV)
C=C(CO/C=C/C(=O)OC)c1ccc(C#N)cc1,0.000
C=C(CO/C=C\C(=O)OC)c1ccc(C#N)cc1,0.144

## C5H4F3NO2 (±0.009 eV)

isomer,ΔH relative to the lowest isomer listed (eV)
O=C1NC(=O)[C@H](C(F)F)[C@H]1F,0.000
O=C1NC(=O)[C@H](C(F)F)[C@@H]1F,0.137

## C14H11N7O (±0.014 eV)

isomer,ΔH relative to the lowest isomer listed (eV)
O=C(Cc1n[nH]c(/N=C/c2ccnnn2)n1)c1ccccc1,0.000
O=C(Cc1n[nH]c(/N=C\c2ccnnn2)n1)c1ccccc1,0.180